**Reaction energies (computed, isolated molecules, 298.15 K, machine-learned potential, ±2 kJ/mol)**

reaction: type | ΔH (kJ/mol)
- CBCC(N)=O + ClCl (chlorine) ⇌ CBC(Cl)C(N)=O + Cl (hydrogen chloride): chlorination of a saturated carbon | -117
- CBCC(N)=O + ClCl (chlorine) ⇌ NC(=O)CBCCl + Cl (hydrogen chloride): chlorination of a saturated carbon | -110
- CBCC(N)=O + C (methane) ⇌ CBC + CC(N)=O (acetamide): exchange of groups with methane | 11
- CBCC(N)=O + O (water) ⇌ CBCC(=O)O + N (ammonia): hydrolysis of the C(=O)-N bond | 0
- CBCF + ClCl (chlorine) ⇌ FCBCCl + Cl (hydrogen chloride): chlorination of a saturated carbon | -106
- CBCF + ClCl (chlorine) ⇌ CBC(F)Cl + Cl (hydrogen chloride): chlorination of a saturated carbon | -127
- CBCN + ClCl (chlorine) ⇌ NCBCCl + Cl (hydrogen chloride): chlorination of a saturated carbon | -112
- CBCP(C)C + ClCl (chlorine) ⇌ CBCP(C)CCl + Cl (hydrogen chloride): chlorination of a saturated carbon | -114
- CBCP(C)C + ClCl (chlorine) ⇌ CBC(Cl)P(C)C + Cl (hydrogen chloride): chlorination of a saturated carbon | -122
- CBO + ClCl (chlorine) ⇌ OBCCl + Cl (hydrogen chloride): chlorination of a saturated carbon | -117
- CBOC + ClCl (chlorine) ⇌ COBCCl + Cl (hydrogen chloride): chlorination of a saturated carbon | -104
- CBOC + ClCl (chlorine) ⇌ CBOCCl + Cl (hydrogen chloride): chlorination of a saturated carbon | -125
- CBOC(C)=O + ClCl (chlorine) ⇌ CC(=O)OBCCl + Cl (hydrogen chloride): chlorination of a saturated carbon | -100
- CBOC(C)=O + ClCl (chlorine) ⇌ CBOC(=O)CCl + Cl (hydrogen chloride): chlorination of a saturated carbon | -95
- CBOc1ccccc1 + ClCl (chlorine) ⇌ CBOc1cccc(Cl)c1 + Cl (hydrogen chloride): chlorination of the aromatic ring | -122
- CBOc1ccccc1 + ClCl (chlorine) ⇌ ClCBOc1ccccc1 + Cl (hydrogen chloride): chlorination of a saturated carbon | -103
- CBOc1ccccc1 + O[N+](=O)[O-] (nitric acid) ⇌ CBOc1cccc([N+](=O)[O-])c1 + O (water): nitration of the aromatic ring with nitric acid | -125
- CBOc1ccccc1 + O[N+](=O)[O-] (nitric acid) ⇌ CBOc1ccc([N+](=O)[O-])cc1 + O (water): nitration of the aromatic ring with nitric acid | -128
- CBOc1ccccc1 + ClCl (chlorine) ⇌ CBOc1ccccc1Cl + Cl (hydrogen chloride): chlorination of the aromatic ring | -118
- CBP(C)C + ClCl (chlorine) ⇌ CBP(C)CCl + Cl (hydrogen chloride): chlorination of a saturated carbon | -115
- CBP(C)C + ClCl (chlorine) ⇌ CP(C)BCCl + Cl (hydrogen chloride): chlorination of a saturated carbon | -109
- CBS + ClCl (chlorine) ⇌ SBCCl + Cl (hydrogen chloride): chlorination of a saturated carbon | -113